Effects of one substituent, computed (isolated molecules, 298.15 K, from a machine-learned potential, ±3 kJ/mol)

Bond dissociation enthalpy:

substituent: molecule, product, bond dissociation enthalpy (kJ/mol)
phenyl: NC(=O)c1ccc(-c2ccccc2)cc1, NC(=O)c1[c]cc(-c2ccccc2)cc1 + [H], 463.1
nitroamino: NC(=O)c1ccc(N[N+](=O)[O-])cc1, NC(=O)c1[c]cc(N[N+](=O)[O-])cc1 + [H], 465.8
acetoxy: CC(=O)Oc1ccc(C(N)=O)cc1, CC(=O)Oc1c[c]c(C(N)=O)cc1 + [H], 464.6
methoxycarbonyl: COC(=O)c1ccc(C(N)=O)cc1, COC(=O)c1c[c]c(C(N)=O)cc1 + [H], 465.2
fluoro: NC(=O)c1ccc(F)cc1, NC(=O)c1[c]cc(F)cc1 + [H], 464.9
cyanomethyl: N#CCc1ccc(C(N)=O)cc1, N#CCc1c[c]c(C(N)=O)cc1 + [H], 461.2
hydroxymethyl: NC(=O)c1ccc(CO)cc1, NC(=O)c1[c]cc(CO)cc1 + [H], 481.1
dimethylamino: CN(C)c1ccc(C(N)=O)cc1, CN(C)c1c[c]c(C(N)=O)cc1 + [H], 461.6

H: Cc1cccc(N=[N+]=[N-])c1, Cc1cc[c]c(N=[N+]=[N-])c1 + [H], 477.0
nitro: [N-]=[N+]=Nc1cccc(C[N+](=O)[O-])c1, [N-]=[N+]=Nc1[c]ccc(C[N+](=O)[O-])c1 + [H], 477.2
cyano: N#CCc1cccc(N=[N+]=[N-])c1, N#CCc1cc[c]c(N=[N+]=[N-])c1 + [H], 477.5
carboxy: [N-]=[N+]=Nc1cccc(CC(=O)O)c1, [N-]=[N+]=Nc1[c]ccc(CC(=O)O)c1 + [H], 482.1
isopropyl: CC(C)Cc1cccc(N=[N+]=[N-])c1, CC(C)Cc1cc[c]c(N=[N+]=[N-])c1 + [H], 481.8
formyl: [N-]=[N+]=Nc1cccc(CC=O)c1, [N-]=[N+]=Nc1[c]ccc(CC=O)c1 + [H], 477.2
mercapto: [N-]=[N+]=Nc1cccc(CS)c1, [N-]=[N+]=Nc1[c]ccc(CS)c1 + [H], 477.5
tert-butyl: CC(C)(C)Cc1cccc(N=[N+]=[N-])c1, CC(C)(C)Cc1cc[c]c(N=[N+]=[N-])c1 + [H], 477.0

Oxime formation with NO:

substituent: molecule, product, reaction enthalpy (kJ/mol)
methoxy: CCCC(=O)c1cccc(OC)c1, CCCC(=NO)c1cccc(OC)c1 + O, -40.0
cyano: CCCC(=O)c1cccc(C#N)c1, CCCC(=NO)c1cccc(C#N)c1 + O, -42.4
vinyl: C=Cc1cccc(C(=O)CCC)c1, C=Cc1cccc(C(CCC)=NO)c1 + O, -41.5
benzyl: CCCC(=O)c1cccc(Cc2ccccc2)c1, CCCC(=NO)c1cccc(Cc2ccccc2)c1 + O, -38.9
carbamoyl: CCCC(=O)c1cccc(C(N)=O)c1, CCCC(=NO)c1cccc(C(N)=O)c1 + O, -39.6
nitro: CCCC(=O)c1cccc([N+](=O)[O-])c1, CCCC(=NO)c1cccc([N+](=O)[O-])c1 + O, -44.4
amino: CCCC(=O)c1cccc(N)c1, CCCC(=NO)c1cccc(N)c1 + O, -40.1
hydroxymethyl: CCCC(=O)c1cccc(CO)c1, CCCC(=NO)c1cccc(CO)c1 + O, -39.9